# Bonds broken and formed (computed, isolated molecules, 298.15 K, bond dissociation enthalpies in kcal/mol, ±0.5 kcal/mol)

NCc1cnno1 + C → CN + Cc1cnno1; broken N-C in NCc1cnno1 73.7, C-H in C 104.7; formed N-C in CN 84.2, C-H in Cc1cnno1 91.1; ΔH 178.4 - 175.3 = 3.1 kcal/mol

NCc1cnsc1 + C → CN + Cc1cnsc1; broken N-C in NCc1cnsc1 74.2, C-H in C 104.7; formed N-C in CN 84.2, C-H in Cc1cnsc1 90.8; ΔH 178.9 - 175.0 = 3.9 kcal/mol

NCc1nc(Cl)no1 + F → Fc1nc(Cl)no1 + CN; broken C-C in NCc1nc(Cl)no1 106.7, F-H in F 136.3; formed C-F in Fc1nc(Cl)no1 130.9, C-H in CN 92.7; ΔH 243.0 - 223.6 = 19.4 kcal/mol